Enthalpies of isomers of C7H7NO3 (calculated, gas phase, 298.15 K, from a machine-learned potential, ±0.9 kJ/mol)

isomer: ΔH relative to the lowest isomer listed (kJ/mol)
O=[N+]([O-])/C=C/Cc1ccco1: 0.0
O=[N+]([O-])/C=C\Cc1ccco1: 9.1